# Calculated conformers (gas phase, atoms numbered as in the SMILES, hydrogens last, from a machine-learned potential, ±0.4 kJ/mol)

## C[S@@](=O)[C@H]1C=C1c1ccc(Cl)cc1

conformer: shape | ΔE (kJ/mol)
1: C1-S2-C4-C5 106°; C5-C6-C7-C8 170° | 0.0
2: C1-S2-C4-C5 -141°; C5-C6-C7-C8 -166° | 4.7
3: C1-S2-C4-C5 -39°; C5-C6-C7-C8 178° | 9.6

## C[S@@](=O)[C@H]1C=C1c1ccccc1

1: C1-S2-C4-C5 102°; C5-C6-C7-C8 172° | 0.0
2: C1-S2-C4-C5 -48°; C5-C6-C7-C8 0° | 8.0
3: C1-S2-C4-C5 -41°; C5-C6-C7-C8 -1° | 8.0